**Isomers of C5H9BrO (calculated, gas phase, 298.15 K, from a machine-learned potential, ±0.17 kcal/mol)**

isomer	ΔH relative to the lowest isomer listed (kcal/mol)
CC/C=C(\O)CBr	0.0
CC/C=C(/O)CBr	2.0